Reaction thermochemistry (calculated, isolated molecules, 298.15 K, from a machine-learned potential, ±0.8 kcal/mol)

reaction: ΔH (kcal/mol) | Gibbs energy of reaction (kcal/mol)
- NCc1ccnc(C(=O)O)n1 + ClCl → NCc1nc(C(=O)O)ncc1Cl + Cl: -27.0 | -26.7
- NCc1ccnc(C(=O)O)n1 + C → Cc1nccc(CN)n1 + O=CO: 3.4 | 0.5
- NCc1ccnc(C(F)(F)F)n1 + O[N+](=O)[O-] → NCc1nc(C(F)(F)F)ncc1[N+](=O)[O-] + O: -22.3 | -20.7
- NCc1ccnc(CCl)n1 + O[N+](=O)[O-] → NCc1nc(CCl)ncc1[N+](=O)[O-] + O: -23.9 | -22.3
- NCc1ccnc(CCl)n1 + O[N+](=O)[O-] → NCc1cc([N+](=O)[O-])nc(CCl)n1 + O: -26.6 | -25.3